**Bond dissociation enthalpies, computed (isolated molecules, 298.15 K, from a machine-learned potential, ±0.5 kcal/mol)**

CC1CCC(C=NO)C1

bond	radicals formed	bond dissociation enthalpy (kcal/mol)
C-H	CC1CCC([C]=NO)C1 + [H] (hydrogen atom)	104.3
C-H	[CH2]C1CCC(C=NO)C1 + [H] (hydrogen atom)	101.6
C-H	CC1[CH]CC(C=NO)C1 + [H] (hydrogen atom)	97.7
C-H	CC1C[CH]C(C=NO)C1 + [H] (hydrogen atom)	97.3
C-H	CC1[CH]C(C=NO)CC1 + [H] (hydrogen atom)	97.0
C-H	C[C]1CCC(C=NO)C1 + [H] (hydrogen atom)	94.8
C-C	CC1C[CH]CC1 + [CH]=NO	93.9
C-C	[CH3] (methyl radical) + ON=CC1C[CH]CC1	87.2
O-H	CC1CCC(C=N[O])C1 + [H] (hydrogen atom)	84.1
C-H	CC1CC[C](C=NO)C1 + [H] (hydrogen atom)	83.2
N-O	CC1CCC(C=[N])C1 + [OH] (hydroxyl radical)	61.8

C=CCCC(N)c1ccc(F)cc1

bond	radicals formed	bond dissociation enthalpy (kcal/mol)
C-F	C=CCCC(N)c1cc[c]cc1 + [F] (fluorine atom)	126.0
C-H	C=CCCC(N)c1c[c]c(F)cc1 + [H] (hydrogen atom)	114.1
C-H	C=CCCC(N)c1[c]cc(F)cc1 + [H] (hydrogen atom)	112.2
C-H	[CH]=CCCC(N)c1ccc(F)cc1 + [H] (hydrogen atom)	110.8
C-H	C=[C]CCC(N)c1ccc(F)cc1 + [H] (hydrogen atom)	107.5
N-H	C=CCCC([NH])c1ccc(F)cc1 + [H] (hydrogen atom)	100.1
C-C	[CH]=C (vinyl radical) + [CH2]CC(N)c1ccc(F)cc1	99.8
C-H	C=CC[CH]C(N)c1ccc(F)cc1 + [H] (hydrogen atom)	99.1
C-C	C=CCC[CH]N + Fc1cc[c]cc1	96.9
C-H	C=C[CH]CC(N)c1ccc(F)cc1 + [H] (hydrogen atom)	84.1
C-H	C=CCC[C](N)c1ccc(F)cc1 + [H] (hydrogen atom)	81.2
C-C	[CH2]C=C (allyl radical) + [CH2]C(N)c1ccc(F)cc1	75.4
C-N	C=CCC[CH]c1ccc(F)cc1 + [NH2] (amino radical)	75.0
C-C	[CH2]CC=C + N[CH]c1ccc(F)cc1	72.0

CCC(O)C(=O)COC(C)=O

bond	radicals formed	bond dissociation enthalpy (kcal/mol)
O-H	CCC([O])C(=O)COC(C)=O + [H] (hydrogen atom)	106.7
C-H	[CH2]CC(O)C(=O)COC(C)=O + [H] (hydrogen atom)	101.5
C-O	CCC(O)C(=O)C[O] + C[C]=O (acetyl radical)	100.3
C-H	C[CH]C(O)C(=O)COC(C)=O + [H] (hydrogen atom)	99.2
C-H	[CH2]C(=O)OCC(=O)C(O)CC + [H] (hydrogen atom)	99.1
C-C	CCC(O)C(=O)CO[C]=O + [CH3] (methyl radical)	96.7
C-C	[CH3] (methyl radical) + [CH2]C(O)C(=O)COC(C)=O	90.7
C-H	CCC(O)C(=O)[CH]OC(C)=O + [H] (hydrogen atom)	90.4
C-O	CC[CH]C(=O)COC(C)=O + [OH] (hydroxyl radical)	89.0
C-C	CCC(O)[C]=O + [CH2]OC(C)=O	84.0
C-C	CC[CH]O + CC(=O)OC[C]=O	83.0
C-O	[CH2]C(=O)C(O)CC + CC([O])=O	81.2
C-H	CC[C](O)C(=O)COC(C)=O + [H] (hydrogen atom)	79.3
C-C	[CH2]C (ethyl radical) + CC(=O)OCC(=O)[CH]O	72.6

C=C=CC(F)(F)F

bond	radicals formed	bond dissociation enthalpy (kcal/mol)
C-F	C=C=C[C](F)F + [F] (fluorine atom)	125.9
C-H	C=C=[C]C(F)(F)F + [H] (hydrogen atom)	94.2
C-H	[CH]=C=CC(F)(F)F + [H] (hydrogen atom)	90.6
C-C	[CH]=C=C + F[C](F)F	85.9

O=C(NCCc1ccccc1)c1cccc(Br)c1

bond	radicals formed	bond dissociation enthalpy (kcal/mol)
C-H	O=C(NCCc1ccccc1)c1cc[c]c(Br)c1 + [H] (hydrogen atom)	114.2
C-H	O=C(NCCc1cc[c]cc1)c1cccc(Br)c1 + [H] (hydrogen atom)	113.0
C-H	O=C(NCCc1ccccc1)c1c[c]cc(Br)c1 + [H] (hydrogen atom)	112.9
C-H	O=C(NCCc1c[c]ccc1)c1cccc(Br)c1 + [H] (hydrogen atom)	112.5
C-H	O=C(NCCc1ccccc1)c1[c]c(Br)ccc1 + [H] (hydrogen atom)	112.4
C-H	O=C(NCCc1[c]cccc1)c1cccc(Br)c1 + [H] (hydrogen atom)	112.4
C-H	O=C(NCCc1ccccc1)c1[c]ccc(Br)c1 + [H] (hydrogen atom)	112.0
N-H	O=C([N]CCc1ccccc1)c1cccc(Br)c1 + [H] (hydrogen atom)	107.1
C-C	[CH2]CNC(=O)c1cccc(Br)c1 + [c]1ccccc1 (phenyl radical)	105.6
C-C	O=[C]NCCc1ccccc1 + Brc1c[c]ccc1	101.9
C-N	O=[C]c1cccc(Br)c1 + [NH]CCc1ccccc1	98.7
C-N	[NH]C(=O)c1cccc(Br)c1 + [CH2]Cc1ccccc1	97.5
C-H	O=C(N[CH]Cc1ccccc1)c1cccc(Br)c1 + [H] (hydrogen atom)	93.0
C-H	O=C(NC[CH]c1ccccc1)c1cccc(Br)c1 + [H] (hydrogen atom)	91.5
C-Br	O=C(NCCc1ccccc1)c1c[c]ccc1 + [Br] (bromine atom)	82.2
C-C	[CH2]NC(=O)c1cccc(Br)c1 + [CH2]c1ccccc1 (benzyl radical)	73.1

C#Cc1cnc(F)nc1

bond	radicals formed	bond dissociation enthalpy (kcal/mol)
C-C	[C]#C + Fc1nc[c]cn1	141.9
C-H	[C]#Cc1cnc(F)nc1 + [H] (hydrogen atom)	132.5
C-F	C#Cc1cn[c]nc1 + [F] (fluorine atom)	129.6
C-H	C#Cc1[c]nc(F)nc1 + [H] (hydrogen atom)	109.1

CC(=O)CC(=O)CCl

bond	radicals formed	bond dissociation enthalpy (kcal/mol)
C-H	[CH2]C(=O)CC(=O)CCl + [H] (hydrogen atom)	97.5
C-H	CC(=O)[CH]C(=O)CCl + [H] (hydrogen atom)	92.9
C-H	CC(=O)CC(=O)[CH]Cl + [H] (hydrogen atom)	90.6
C-C	[CH3] (methyl radical) + O=[C]CC(=O)CCl	85.9
C-C	CC(=O)C[C]=O + [CH2]Cl	81.2
C-C	[CH2]C(C)=O + O=[C]CCl	78.2
C-C	C[C]=O (acetyl radical) + [CH2]C(=O)CCl	77.1
C-Cl	[CH2]C(=O)CC(C)=O + [Cl] (chlorine atom)	76.6

CO[SiH2]Oc1ccccc1

bond	radicals formed	bond dissociation enthalpy (kcal/mol)
O-Si	C[O] (methoxy radical) + [SiH2]Oc1ccccc1	120.6
C-H	CO[SiH2]Oc1[c]cccc1 + [H] (hydrogen atom)	113.6
C-H	CO[SiH2]Oc1cc[c]cc1 + [H] (hydrogen atom)	113.6
C-O	CO[SiH2][O] + [c]1ccccc1 (phenyl radical)	112.8
C-H	CO[SiH2]Oc1c[c]ccc1 + [H] (hydrogen atom)	112.6
O-Si	CO[SiH2] + [O]c1ccccc1 (phenoxy radical)	102.2
C-H	[CH2]O[SiH2]Oc1ccccc1 + [H] (hydrogen atom)	97.4
Si-H	CO[SiH]Oc1ccccc1 + [H] (hydrogen atom)	95.8
C-O	[CH3] (methyl radical) + [O][SiH2]Oc1ccccc1	94.7